Vibrations (computed, isolated molecules, harmonic)

**CSCSSCc1ccncc1, C8H11NS3**

Harmonic vibrations (cm^-1): 30, 49, 57, 71, 100, 129, 157, 182, 189, 231, 292, 316, 337, 385, 490, 525, 575, 676, 693, 714, 722, 759, 772, 830, 836, 843, 883, 895, 979, 985, 997, 1004, 1008, 1090, 1101, 1138, 1153, 1210, 1232, 1240, 1261, 1283, 1358, 1368, 1443, 1445, 1468, 1474, 1489, 1530, 1610, 1646, 3046, 3056, 3071, 3122, 3139, 3144, 3149, 3167, 3174, 3192, 3194
Zero-point energy: 111.1 kcal/mol
Entropy at 298.15 K (vibrations below 60 cm^-1 counted as 60): 491.0 J/(mol K)
Rotational constants (GHz): 0.723, 0.576, 0.378

**dimethyl disulfide, CSSC, C2H6S2**

Harmonic vibrations (cm^-1): 102, 151, 162, 235, 269, 526, 713, 717, 968, 970, 978, 980, 1343, 1351, 1466, 1471, 1483, 1486, 3046, 3048, 3139, 3139, 3154, 3156
Zero-point energy: 48.7 kcal/mol
Entropy at 298.15 K (vibrations below 60 cm^-1 counted as 60): 326.3 J/(mol K)
Rotational constants (GHz): 8.161, 2.846, 2.598

**CSSCC(F)(F)F, C3H5F3S2**

Harmonic vibrations (cm^-1): 29, 80, 92, 157, 178, 220, 263, 355, 371, 520, 538, 540, 646, 715, 770, 859, 880, 976, 982, 1107, 1165, 1275, 1305, 1344, 1352, 1448, 1467, 1490, 3056, 3080, 3148, 3149, 3180
Zero-point energy: 52.5 kcal/mol
Entropy at 298.15 K (vibrations below 60 cm^-1 counted as 60): 405.5 J/(mol K)
Rotational constants (GHz): 2.525, 0.875, 0.779

**CSSCC1CC1, C5H10S2**

Harmonic vibrations (cm^-1): 54, 95, 121, 148, 201, 224, 264, 339, 408, 524, 711, 716, 784, 815, 841, 872, 941, 974, 978, 1001, 1049, 1078, 1120, 1141, 1203, 1222, 1261, 1268, 1344, 1409, 1458, 1465, 1475, 1488, 1518, 3034, 3048, 3093, 3142, 3143, 3147, 3162, 3166, 3229, 3242
Zero-point energy: 88.5 kcal/mol
Entropy at 298.15 K (vibrations below 60 cm^-1 counted as 60): 393.6 J/(mol K)
Rotational constants (GHz): 2.770, 1.222, 0.957